Computed reaction enthalpies from bond strengths (gas phase, 298.15 K, bond dissociation enthalpies in kJ/mol, from a machine-learned potential, ±1.8 kJ/mol)

NCCCBr + methane (C) -> CC(Br)CCN + hydrogen ([H][H]): ΔH 41 kJ/mol
  broken: C-H in NCCCBr 413, C-H in methane (C) 438
  formed: C-C in CC(Br)CCN 375, H-H in hydrogen ([H][H]) 435

CC(C)(C)CO[SiH3] + methane (C) -> neopentane (CC(C)(C)C) + CO[SiH3]: ΔH 26 kJ/mol
  broken: C-C in CC(C)(C)CO[SiH3] 359, C-H in methane (C) 438
  formed: C-C in neopentane (CC(C)(C)C) 366, C-H in CO[SiH3] 405